Conformers, computed (gas phase, atoms numbered as in the SMILES, hydrogens last, ±0.004 eV)

**CC(C)([C@@H](O)[C@H]1CC[C@@H]2CCC[C@H]2C1)[C@@]1(Br)CCOC1**

conformer: shape | relative energy (eV)
- 1: C1-C2-C4-O5 -149°; C2-C4-O5-H28 -66°; C2-C4-C6-C7 166°; C1-C2-C15-Br16 -172°; C4 on C6 equatorial; C10 on C9 equatorial; C12 on C13 equatorial | 0.000
- 2: C1-C2-C4-O5 -35°; C2-C4-O5-H28 -173°; C2-C4-C6-C7 168°; C1-C2-C15-Br16 -51°; C4 on C6 equatorial; C10 on C9 equatorial; C12 on C13 equatorial | 0.041
- 3: C1-C2-C4-O5 63°; C2-C4-O5-H28 -176°; C2-C4-C6-C7 163°; C1-C2-C15-Br16 -165°; C4 on C6 equatorial; C10 on C9 equatorial; C12 on C13 equatorial | 0.090
- 4: C1-C2-C4-O5 50°; C2-C4-O5-H28 -171°; C2-C4-C6-C7 129°; C1-C2-C15-Br16 69°; C4 on C6 equatorial; C10 on C9 equatorial; C12 on C13 equatorial | 0.090
- 5: C1-C2-C4-O5 67°; C2-C4-O5-H28 -75°; C2-C4-C6-C7 161°; C1-C2-C15-Br16 -53°; C4 on C6 equatorial; C10 on C9 equatorial; C12 on C13 equatorial | 0.097

**CC(C)([C@@H](S)Br)[C@@]1(NC(=O)C2CCCCC2)O[C@@H]1NO**

- 1: C1-C2-C4-S5 -75°; C2-C4-S5-H28 174°; C1-C2-C7-N8 47°; C2-C7-N8-C9 -100°; C7-N8-C9-O10 1°; C9 on C11 equatorial; hydrogen bond O20-H···O10 1.91 Å | 0.000
- 2: C1-C2-C4-S5 64°; C2-C4-S5-H28 -170°; C1-C2-C7-N8 -148°; C2-C7-N8-C9 83°; C7-N8-C9-O10 6°; C9 on C11 equatorial | 0.143
- 3: C1-C2-C4-S5 62°; C2-C4-S5-H28 -50°; C1-C2-C7-N8 40°; C2-C7-N8-C9 -101°; C7-N8-C9-O10 13°; C9 on C11 equatorial | 0.167
- 4: C1-C2-C4-S5 -174°; C2-C4-S5-H28 80°; C1-C2-C7-N8 83°; C2-C7-N8-C9 85°; C7-N8-C9-O10 -3°; C9 on C11 equatorial; hydrogen bond N8-H···O20 2.25 Å | 0.242

**CC(C)([C@@H](S)Br)[C@@]1(NC(=O)C2CCCCC2)O[C@H]1NO**

- 1: C1-C2-C4-S5 63°; C2-C4-S5-H28 67°; C1-C2-C7-N8 81°; C2-C7-N8-C9 -101°; C7-N8-C9-O10 4°; C9 on C11 axial | 0.000
- 2: C1-C2-C4-S5 49°; C2-C4-S5-H28 52°; C1-C2-C7-N8 150°; C2-C7-N8-C9 -97°; C7-N8-C9-O10 -3°; C9 on C11 equatorial | 0.089
- 3: C1-C2-C4-S5 71°; C2-C4-S5-H28 -163°; C1-C2-C7-N8 -135°; C2-C7-N8-C9 86°; C7-N8-C9-O10 -10°; C9 on C11 axial | 0.171
- 4: C1-C2-C4-S5 50°; C2-C4-S5-H28 -72°; C1-C2-C7-N8 -82°; C2-C7-N8-C9 -100°; C7-N8-C9-O10 6°; C9 on C11 axial | 0.220
- 5: C1-C2-C4-S5 61°; C2-C4-S5-H28 -73°; C1-C2-C7-N8 -145°; C2-C7-N8-C9 -121°; C7-N8-C9-O10 -3°; C9 on C11 axial | 0.229

**CC(C)([C@@H](S)Br)[C@]1(NC(=O)C2CCCCC2)O[C@H]1NO**

- 1: C1-C2-C4-S5 57°; C2-C4-S5-H28 64°; C1-C2-C7-N8 -153°; C2-C7-N8-C9 93°; C7-N8-C9-O10 8°; C9 on C11 equatorial; hydrogen bond O20-H···O10 1.87 Å | 0.000
- 2: C1-C2-C4-S5 49°; C2-C4-S5-H28 67°; C1-C2-C7-N8 50°; C2-C7-N8-C9 103°; C7-N8-C9-O10 -14°; C9 on C11 equatorial; hydrogen bond N19-H···O10 2.30 Å | 0.053
- 3: C1-C2-C4-S5 -65°; C2-C4-S5-H28 -71°; C1-C2-C7-N8 169°; C2-C7-N8-C9 101°; C7-N8-C9-O10 -4°; C9 on C11 axial; hydrogen bond O20-H···O10 1.91 Å | 0.147
- 4: C1-C2-C4-S5 56°; C2-C4-S5-H28 -71°; C1-C2-C7-N8 51°; C2-C7-N8-C9 102°; C7-N8-C9-O10 -6°; C9 on C11 equatorial | 0.241
- 5: C1-C2-C4-S5 -51°; C2-C4-S5-H28 -164°; C1-C2-C7-N8 -168°; C2-C7-N8-C9 -83°; C7-N8-C9-O10 3°; C9 on C11 equatorial; hydrogen bond N8-H···O20 2.26 Å | 0.256

**CC(C)(C)C#C[C@@H]1[C@@H](C#N)CN1/C=N/[C@H]1CCCOC1**

- 1: C11-N12-C13-N14 -22°; C13-N14-C15-C16 116°; N14 on C15 equatorial | 0.000
- 2: C11-N12-C13-N14 -21°; C13-N14-C15-C16 116°; N14 on C15 equatorial | 0.001
- 3: C11-N12-C13-N14 136°; C13-N14-C15-C16 123°; N14 on C15 equatorial | 0.028
- 4: C11-N12-C13-N14 -22°; C13-N14-C15-C16 119°; N14 on C15 axial | 0.084
- 5: C11-N12-C13-N14 20°; C13-N14-C15-C16 121°; N14 on C15 axial | 0.088

**CC(C)(C)C#C[C@@H]1[C@@H](C#N)CN1/C=N\[C@@H]1CCCOC1**

- 1: C11-N12-C13-N14 41°; C13-N14-C15-C16 -108°; N14 on C15 equatorial | 0.000
- 2: C11-N12-C13-N14 43°; C13-N14-C15-C16 -170°; N14 on C15 axial | 0.099
- 3: C11-N12-C13-N14 162°; C13-N14-C15-C16 -159° | 0.151
- 4: C11-N12-C13-N14 167°; C13-N14-C15-C16 -100° | 0.184
- 5: C11-N12-C13-N14 172°; C13-N14-C15-C16 -104° | 0.222